# Calculated bonds broken and formed (gas phase, 298.15 K, bond dissociation enthalpies in kJ/mol, ±2 kJ/mol)

COCN=CCCl + Cl → ClCl + CC=NCOC
Broken: Cl-C in COCN=CCCl 303.2, Cl-H in Cl 431.1
Formed: Cl-Cl in ClCl 242.0, C-H in CC=NCOC 381.1
ΔH = 734.3 - 623.1 = 111.2 kJ/mol

Cc1cccc(F)c1 + N → NCc1cccc(F)c1 + [H][H]
Broken: C-H in Cc1cccc(F)c1 375.4, N-H in N 448.6
Formed: C-N in NCc1cccc(F)c1 306.9, H-H in [H][H] 435.4
ΔH = 824.0 - 742.3 = 81.7 kJ/mol